Geometry, computed (gas phase, Å, at the energy minimum):

26
C11H12O3
C -0.7214 0.5184 -0.2333
H -5.2322 -1.2998 -3.1002
H 3.0481 0.4453 4.2021
H -3.8728 -0.5965 -4.0215
C 2.8083 0.3652 3.1513
O -1.6550 -0.5893 -2.6584
C -2.1750 0.5201 -0.5758
H 4.2064 0.0039 -0.8973
C -4.1560 -1.1853 -3.1533
C -0.2568 0.2485 0.9899
O -3.7829 -0.5050 -1.9492
O 4.5546 0.0826 -0.0066
C 3.8333 0.2887 2.2217
C 1.1556 0.2456 1.3911
H -3.6673 -2.1543 -3.2059
C -2.4690 -0.2561 -1.8363
C 1.4777 0.3380 2.7452
H -2.5279 1.5391 -0.7630
C 3.5140 0.1771 0.8703
H -0.9671 0.0319 1.7819
H 4.8718 0.3021 2.5176
H -0.0426 0.7596 -1.0414
H -2.7831 0.1254 0.2364
H 0.6849 0.3992 3.4782
H 1.9633 0.0417 -0.5982
C 2.1911 0.1540 0.4549

Structure: COC(=O)C/C=C/c1cccc(O)c1

26
C11H12O3
C -0.6866 0.6450 3.6344
C -0.5338 -1.9832 -3.9482
H -1.6137 -1.9654 -4.0649
H 2.8253 0.3990 0.3369
H -2.5979 -0.9129 1.6674
H -0.2584 -2.8053 -3.2927
O -1.4144 -1.1052 -1.6450
O -2.3985 -0.5377 2.5290
C 1.3814 1.1447 2.4891
C 1.4014 0.6063 -1.1509
C -1.1542 0.0175 2.4855
H -0.7429 -0.5754 0.4744
C -0.3684 -0.0458 1.3409
C 0.9027 0.5343 1.3261
H -0.0441 -2.0786 -4.9100
H -0.6434 1.2246 -0.8884
H 0.9587 1.6849 4.5190
H 2.3709 1.5810 2.4945
H 0.0557 1.5711 -2.4839
C -0.5915 -0.4265 -2.2097
H 2.1769 0.5452 -1.9035
O -0.0709 -0.7415 -3.4032
C 1.7645 0.4947 0.1342
H -1.3144 0.6786 4.5126
C 0.5856 1.2025 3.6265
C 0.0100 0.8480 -1.6699

Structure: COC(=O)C/C=C\c1cccc(O)c1

47
C15H24ClN3O3S
C -1.2406 1.5697 -1.8424
N 4.3100 1.8899 -0.5068
H -5.5846 -1.1224 1.3370
S -4.5060 0.1726 -0.3204
H 5.8284 1.7806 0.9136
C 5.0839 1.3296 -1.6010
H 4.7368 0.3785 0.9277
C 0.9169 2.2827 -1.0738
C -0.8194 -3.4444 0.7278
H 4.2028 1.9477 1.5769
H -2.3122 0.8216 0.4226
C -3.5335 -1.0521 1.9994
C 1.8514 2.4288 0.1646
C -2.8378 -2.0022 1.0356
C 2.9434 1.7178 -0.6391
H -0.1167 -4.1349 1.1923
H 0.7149 3.2424 -1.5398
H -3.8390 -1.5960 2.8960
C -4.7704 -0.4009 1.3918
H 0.1512 -2.5173 -0.9954
H -0.1993 0.6904 -0.3526
O -0.7738 -1.0757 0.1555
H -2.2779 -3.6448 2.3216
C -0.0511 -2.3010 0.0572
H -1.3834 -4.0133 -0.0143
H -2.9857 0.7606 -2.3692
C -1.7867 -2.8587 1.7480
H 1.5326 1.9041 1.0602
H 6.1227 1.6298 -1.4816
C 2.0427 1.5133 -1.7711
C 4.7933 1.4664 0.7996
Cl 2.2194 4.1022 0.6010
N -2.2905 0.6988 -1.6438
O 2.3379 0.4028 -0.8876
H -1.2344 -2.2365 2.4561
H -2.8241 -0.2895 2.3290
H 0.8966 -2.1108 0.5564
H -5.1007 0.4436 1.9932
N -0.3085 1.5802 -0.8287
H 2.2165 1.3679 -2.8264
H -2.2731 -1.8001 -1.0621
C -2.6912 0.1648 -0.3617
C -2.1577 -1.2433 -0.1253
O -1.1598 2.2593 -2.8438
H 5.0314 0.2358 -1.6321
H 4.7172 1.7276 -2.5446
H -3.5918 -2.6653 0.6005

Structure: CN(C)[C@]12O[C@H]1[C@@H](NC(=O)N[C@H]1SCC[C@@H]3CCCO[C@@H]31)[C@@H]2Cl

18
C5H8F2N2O
C 0.6953 0.5595 1.7052
O -0.6851 -1.7789 -1.8566
H -1.4672 0.6464 1.2129
H -0.5816 0.1038 3.4693
C -0.6215 -0.0291 1.2629
C -0.0815 -0.3390 2.6231
H 0.7246 1.6147 1.9301
H -1.0743 -1.9427 0.5279
C -0.4565 -0.9036 -1.0469
F 1.7188 0.6635 -2.8365
H 0.3019 -1.3357 2.7762
N -0.0307 0.3625 -1.4068
N -0.5978 -1.0857 0.3038
H 1.5847 0.1481 1.2528
F -0.0680 1.8485 -3.1011
C 0.3621 0.6192 -2.7274
H 0.3042 0.9890 -0.6946
H -0.0274 -0.1405 -3.3943

Structure: O=C(NC(F)F)NC1CC1

27
C12H13NO
C -0.2143 -0.3906 -0.5357
H 0.8558 -1.4366 1.7278
C -2.8740 0.1360 0.2943
H 3.2532 -1.7497 2.2627
C -2.3800 -1.2026 -0.2087
H -0.4125 1.0637 1.0293
H 4.3077 -0.2379 -1.6011
H 4.9819 -1.1511 0.5983
N -2.0557 1.1885 -0.3084
O -1.0076 -1.3870 0.0906
C 1.2323 -0.6492 -0.2270
C -2.8972 3.5709 0.0858
H -0.3762 -0.4341 -1.6203
C 3.5573 -0.4943 -0.8668
H -2.9142 -2.0147 0.2790
C 1.6157 -1.1655 1.0092
H -2.8053 0.1702 1.3884
H -0.0673 1.7598 -0.5685
C -0.6299 0.9897 -0.0440
C 2.2099 -0.3178 -1.1619
H -2.5352 -1.2687 -1.2910
H -3.2499 4.5626 0.2132
H -3.9105 0.2933 0.0021
C 2.9627 -1.3457 1.3031
C -2.4983 2.4453 -0.0908
H 1.9161 0.0744 -2.1275
C 3.9357 -1.0088 0.3680

Structure: C#CN1CCO[C@H](c2ccccc2)C1

40
C12H24N2O2
H -1.9211 -2.7925 -2.0173
C -0.0027 -0.4300 0.8840
H 0.7318 -0.2249 1.6691
H -2.1246 -0.0640 0.6369
H -0.8803 -3.6365 -0.1721
H -1.9609 -2.5570 0.6692
C -0.3397 0.2513 -1.6073
H 3.2244 3.0971 -1.5145
H -1.6699 -0.5195 2.2679
H 2.7881 1.3915 -1.5605
H -2.4358 -1.3302 -1.2259
H -0.4618 -2.5126 2.4943
H 0.9740 -2.1243 0.0228
C -1.2339 1.5345 1.7765
H -1.3310 0.6952 -1.4870
O 3.3226 2.1550 0.2861
C -1.3524 0.0626 1.3996
H 0.1637 0.8383 -2.3777
H -1.4329 2.4097 -0.1830
O 0.5448 -3.9783 1.7242
H 0.7477 2.7583 -1.7763
H 1.2051 3.6981 -0.3556
C 2.6999 2.3111 -0.9721
H -0.8369 -1.0982 -3.1764
H 2.6148 1.8678 0.8776
H -0.4906 3.3736 0.9461
C 0.4712 0.4020 -0.3147
C -1.1258 -2.5845 -0.0365
H -0.5575 1.6332 2.6282
H 0.4401 -1.6990 -2.1511
C 1.2426 2.7012 -0.7975
N 0.3840 -2.5602 1.9313
H 1.4182 -4.1329 2.0888
N 0.5835 1.8021 0.1422
C -0.6817 2.3510 0.6196
C -1.5713 -1.9812 -1.3780
H 1.4891 0.0648 -0.5315
H -2.2024 1.9388 2.0743
C 0.0862 -1.9387 0.6315
C -0.5185 -1.1728 -2.1352

Structure: OCCN1CCC[C@H]2[C@@H](NO)CCCC[C@H]21